# Reaction thermochemistry, calculated (isolated molecules, 298.15 K, from a machine-learned potential, ±4 kJ/mol)

reaction: type | reaction enthalpy (kJ/mol) | ΔG (kJ/mol)
CC(=O)Oc1ccon1 + ClCl ⇌ CC(=O)Oc1nocc1Cl + Cl: chlorination of the aromatic ring | -98.3 | -96.8
CC(=O)c1cc(-c2ccc([N+](=O)[O-])cc2)on1 + O[N+](=O)[O-] ⇌ CC(=O)c1noc(-c2ccc([N+](=O)[O-])cc2)c1[N+](=O)[O-] + O: nitration of the aromatic ring with nitric acid | -69.2 | -61.3